Geometry and vibrations (computed, gas phase, Å, at the energy minimum)

C[S@@](=O)[C@H]1C[C@@H]1/C=C/CN, C7H13NOS:

23
C[S@@](=O)[C@H]1C[C@@H]1/C=C/CN C7H13NOS
C 0.038 -0.736 -3.222
S -0.768 -2.108 -2.390
O 0.303 -3.067 -2.021
C -1.170 -1.208 -0.900
C -1.173 -1.983 0.378
C -0.073 -0.987 0.110
C -0.031 0.294 0.834
C 1.098 0.929 1.153
C 1.171 2.232 1.891
N -0.137 2.677 2.357
H -0.691 0.055 -3.393
H 0.856 -0.386 -2.596
H 0.414 -1.111 -4.171
H -1.910 -0.432 -1.047
H -1.926 -1.728 1.109
H -0.893 -3.025 0.316
H 0.878 -1.434 -0.153
H -0.981 0.742 1.104
H 2.051 0.489 0.875
H 1.909 2.127 2.696
H 1.565 2.997 1.218
H -0.064 3.599 2.762
H -0.468 2.062 3.089

Frequencies (harmonic, cm-1): 52, 58, 63, 125, 155, 190, 208, 223, 260, 299, 340, 351, 388, 430, 486, 613, 662, 699, 786, 856, 884, 903, 909, 920, 953, 974, 996, 997, 1016, 1077, 1083, 1110, 1124, 1131, 1160, 1203, 1215, 1257, 1293, 1328, 1330, 1334, 1418, 1430, 1453, 1470, 1482, 1507, 1656, 1725, 2975, 3042, 3045, 3140, 3144, 3147, 3152, 3159, 3162, 3167, 3239, 3507, 3596
Zero-point energy: 121.6 kcal/mol
Entropy at 298.15 K (vibrations below 60 cm^-1 counted as 60): 452.8 J/(mol K)
Rotational constants (GHz): 2.566, 0.469, 0.443

COc1ccc(CC(=O)/C=C(/O)C=O)cc1, C12H12O4:

28
COc1ccc(CC(=O)/C=C(/O)C=O)cc1 C12H12O4
C 0.646 -2.826 3.911
O 0.762 -3.060 2.521
C 0.131 -2.186 1.695
C -0.610 -1.091 2.124
C -1.217 -0.262 1.178
C -1.100 -0.507 -0.182
C -1.740 0.395 -1.209
C -0.676 1.063 -2.059
O -0.532 0.765 -3.231
C 0.161 2.045 -1.343
C 1.011 2.915 -1.924
O 1.725 3.776 -1.188
C 1.241 3.068 -3.389
O 2.043 3.903 -3.757
C -0.345 -1.611 -0.595
C 0.262 -2.442 0.327
H 1.079 -1.863 4.186
H -0.396 -2.859 4.231
H 1.199 -3.623 4.395
H -0.728 -0.871 3.173
H -1.796 0.585 1.521
H -2.386 -0.168 -1.881
H -2.334 1.160 -0.706
H 0.069 2.079 -0.265
H 2.244 4.295 -1.825
H 0.677 2.432 -4.072
H -0.235 -1.816 -1.652
H 0.844 -3.298 0.015

Frequencies (harmonic, cm-1): 18, 25, 27, 65, 93, 142, 148, 181, 193, 230, 253, 299, 326, 348, 380, 388, 422, 439, 517, 523, 537, 594, 645, 654, 669, 721, 742, 792, 824, 841, 856, 869, 883, 945, 952, 964, 983, 1025, 1031, 1082, 1103, 1133, 1183, 1197, 1207, 1215, 1226, 1275, 1286, 1303, 1338, 1339, 1357, 1366, 1451, 1455, 1476, 1480, 1507, 1517, 1554, 1629, 1664, 1684, 1718, 1737, 3022, 3054, 3091, 3118, 3119, 3160, 3172, 3176, 3182, 3206, 3220, 3641
Zero-point energy: 137.5 kcal/mol
Entropy at 298.15 K (vibrations below 60 cm^-1 counted as 60): 518.6 J/(mol K)
Rotational constants (GHz): 1.101, 0.218, 0.203